Geometry (calculated, gas phase, Å, at the energy minimum)

C=C[C@@H](CCO)O/C=C\CC(C)=O, C10H16O3:

29
C=C[C@@H](CCO)O/C=C\CC(C)=O
C -1.363 -1.578 -1.681
O 0.126 -0.180 -0.425
H -0.839 -1.652 1.199
H 0.948 2.404 1.025
H -3.089 0.407 1.360
H 2.654 2.526 0.592
C -2.153 -0.012 1.730
C 2.069 0.625 1.288
C -1.251 -0.568 -0.583
H 3.971 0.289 0.337
H -1.836 0.322 -0.836
C 1.430 1.676 -0.936
H -2.655 -0.481 -2.928
H -2.163 -2.151 -3.546
H 1.840 2.339 -1.684
H -0.407 0.768 2.153
C 3.132 -0.282 0.732
O 1.492 0.359 2.324
C -1.683 -1.103 0.774
H -0.800 -2.495 -1.540
H -2.360 -0.459 2.708
C -2.095 -1.395 -2.778
H 2.697 -0.845 -0.094
H -2.502 -1.814 0.641
C 1.766 1.895 0.516
O -1.269 1.080 1.845
H 3.464 -0.971 1.503
C 0.592 0.718 -1.333
H 0.283 0.578 -2.363

Rotational constants (GHz): 1.030, 0.596, 0.468

C=C[C@@H](CCO)O/C=C/CCO, C9H16O3:

28
C=C[C@@H](CCO)O/C=C/CCO
H 0.462 0.297 1.694
H -1.649 -1.791 0.928
C 2.523 -1.034 -1.340
H -0.939 -0.592 -1.109
H 4.401 -1.703 -2.018
C 1.097 1.026 -1.025
C 0.050 0.746 -2.092
H 4.419 -0.613 -0.526
O 0.723 -1.093 0.163
H -1.496 0.431 3.076
H 1.911 1.603 -1.470
H -3.737 1.174 2.374
O -2.478 1.594 0.860
C 1.724 -0.214 -0.379
O -1.163 0.229 -1.557
C -1.223 -0.967 1.492
H -2.642 -0.911 3.105
H -0.219 1.678 -2.584
C 3.850 -1.122 -1.294
H -2.077 1.149 0.102
H 2.377 0.111 0.438
H 0.641 1.650 -0.253
H 1.966 -1.562 -2.105
H 0.443 0.071 -2.858
H -3.756 -0.022 1.077
C -2.098 -0.228 2.449
C -0.006 -0.534 1.178
C -3.106 0.627 1.675

Rotational constants (GHz): 1.673, 0.510, 0.432

C=C[C@@H](CCO)O/C=C/CF, C8H13FO2:

24
C=C[C@@H](CCO)O/C=C/CF
O -2.664 -0.138 -2.066
H -0.837 2.522 -1.145
C 1.382 1.080 -0.563
H -0.408 0.869 0.593
H 2.074 -2.511 2.612
C 0.144 -1.609 0.197
H -2.738 0.993 -0.327
H 1.869 0.755 -1.475
H 3.052 2.137 0.167
C -0.059 0.691 -0.430
H -0.081 -2.612 -0.141
H 0.869 -3.492 1.752
C -2.400 1.064 -1.368
H 1.550 2.152 1.242
F 0.239 -2.529 3.402
H -2.032 -0.785 -1.743
C 0.719 -1.394 1.382
H 0.970 -0.406 1.733
C 2.030 1.826 0.327
C 1.044 -2.545 2.261
C -0.932 1.466 -1.404
H -2.999 1.830 -1.855
H -0.552 1.341 -2.419
O -0.241 -0.703 -0.733

Rotational constants (GHz): 1.379, 0.575, 0.449

C=C[C@@H](CCO)O/C=C\CO, C8H14O3:

25
C=C[C@@H](CCO)O/C=C\CO
O -0.605 -0.431 0.287
H -0.782 3.281 0.240
C -0.719 0.178 1.493
H 2.793 -1.331 1.712
C -2.155 1.905 0.459
C 2.128 -2.174 1.579
C 0.730 -0.877 -0.026
H 0.412 -2.945 0.642
H -2.558 1.156 -0.216
H -1.598 1.686 2.622
C 0.195 0.050 -2.316
H -0.887 0.091 -2.193
H 1.422 -0.065 0.209
H 0.180 -2.024 -1.758
H 2.360 -3.081 2.119
O -1.232 2.663 -0.341
H 1.792 -1.312 -1.806
H -2.972 2.551 0.784
H -0.171 -0.272 2.314
C 1.075 -2.096 0.767
C 0.755 -1.125 -1.522
C -1.489 1.259 1.635
H 0.404 -0.108 -3.376
O 0.783 1.277 -1.929
H 0.140 1.746 -1.380

Rotational constants (GHz): 1.369, 0.818, 0.573